## Computed electron affinities of radicals (isolated molecules, 298.15 K, ±0.5 kcal/mol)

radical,anion,electron affinity (kcal/mol)
[NH]NC(=S)NF,[NH-]NC(=S)NF,40.8
Cc1ccc([C]2CNC2=O)cc1,Cc1ccc([C-]2CNC2=O)cc1,42.6
COC[C]1NC(=O)NC1=O,COC[c-]1[nH]c(=O)[nH]c1=O,45.0
[CH2]C(=O)NCC(O)CCc1ccccc1,[CH2-]C(=O)NCC(O)CCc1ccccc1,47.8
[CH2]C(=O)NCC(N)(O)S,[CH2-]C(=O)NCC(N)(O)S,50.9
N[N]C(=S)NF,N[N-]C(=S)NF,60.5
CC(=O)NCC([O])CCc1ccccc1,CC(=O)NCC([O-])CCc1ccccc1,64.5
C1=CC(c2ccco2)=N[N]1,c1coc(-c2cc[n-]n2)c1,64.7
Cc1ccc(C2C[N]C2=O)cc1,Cc1ccc(C2C[N-]C2=O)cc1,67.1
CC(=O)NCC(N)(O)[S],CC(=O)NCC(N)(O)[S-],67.3
NNC(=S)[N]F,NNC(=S)[N-]F,72.5
CC(=O)[N]CC(O)CCc1ccccc1,CC(=O)[N-]CC(O)CCc1ccccc1,73.4
C#Cc1cc(C([NH])=O)c(C(C)(C)C)o1,C#Cc1cc(C([NH-])=O)c(C(C)(C)C)o1,74.5
[C]#Cc1cc(C(N)=O)c(C(C)(C)C)o1,[C-]#Cc1cc(C(N)=O)c(C(C)(C)C)o1,75.2
COCC1[N]C(=O)NC1=O,COCC1[N-]C(=O)NC1=O,76.2
CC(=O)[N]CC(N)(O)S,CC(=O)[N-]CC(N)(O)S,81.3
COCC1NC(=O)[N]C1=O,COCC1NC(=O)[N-]C1=O,92.9